# Computed reaction energies (isolated molecules, 298.15 K, ±0.02 eV)

| reaction | heat of reaction (eV) |
| --- | --- |
| O=CC=CC(O)CF + C=CC=C -> O=CC1CC=CCC1C(O)CF | -1.570 |
| O=CC=CC(O)CF + O -> OC(O)C=CC(O)CF | -0.154 |
| O=CC=CC(O)Cl + C -> CC=CC=O + OCCl | 0.150 |
| O=CC=CC(O)Cl + Cl -> O=CC(Cl)CC(O)Cl | -0.570 |
| O=CC=CC(O)O + Br -> O=CCC(Br)C(O)O | -0.723 |
| O=CC=CC(O)O + O -> OC(O)C=CC(O)O | -0.171 |